## Heats of reaction, computed (isolated molecules, 298.15 K, ±3 kJ/mol)

reaction: type | ΔH (kJ/mol) | ΔG (kJ/mol)
- FC(F)N=CC=CC(F)(F)F + hydrogen ([H][H]) = FC(F)N=CCCC(F)(F)F: hydrogenation of the C=C bond | -133 | -95
- FC(F)N=CC=CC(F)(F)F + chlorine (ClCl) = FC(F)(F)C=CC=NC(F)(F)Cl + hydrogen chloride (Cl): chlorination of a saturated carbon | -116 | -112
- FC(F)N=CC=CC(F)(F)F + hydrogen chloride (Cl) = FC(F)N=CCC(Cl)C(F)(F)F: addition of hydrogen chloride to the C=C bond | -48 | -1
- FC(F)N=CC=CC(F)(F)F + hydrogen bromide (Br) = FC(F)N=CC(Br)CC(F)(F)F: addition of hydrogen bromide to the C=C bond | -61 | -14
- FC(F)N=CC=CC(F)(F)F + bromine (BrBr) = FC(F)N=CC(Br)C(Br)C(F)(F)F: addition of bromine to the C=C bond | -80 | -29
- FC(F)N=CC=CC(F)(F)F + methane (C) = C=CC(F)(F)F + CC=NC(F)F: exchange of groups with methane | 20 | 11
- FC(F)N=CC=CC(F)(F)F + 1,3-butadiene (C=CC=C) = FC(F)N=CC1CC=CCC1C(F)(F)F: Diels-Alder reaction with 1,3-butadiene | -168 | -104
- FC(F)N=CC=CC(F)(F)F + hydrogen bromide (Br) = FC(F)N=CCC(Br)C(F)(F)F: addition of hydrogen bromide to the C=C bond | -57 | -9
- C#Cc1cnc(C#C)nc1 + hydrogen ([H][H]) = C#Cc1cnc(C=C)nc1: hydrogenation of the C#C bond to C=C | -196 | -160
- C#Cc1cnc(C#C)nc1 + nitric acid (O[N+](=O)[O-]) = C#Cc1ncc(C#C)c([N+](=O)[O-])n1 + water (O): nitration of the aromatic ring with nitric acid | -94 | -92
- C#Cc1cnc(C#C)nc1 + methane (C) = acetylene (C#C) + C#Cc1ncc(C)cn1: exchange of groups with methane | 28 | 23
- C#Cc1cnc(C#C)nc1 + chlorine (ClCl) = C#Cc1ncc(C#C)c(Cl)n1 + hydrogen chloride (Cl): chlorination of the aromatic ring | -123 | -123
- C#Cc1cnc(C#C)nc1 + methane (C) = acetylene (C#C) + C#Cc1cnc(C)nc1: exchange of groups with methane | 7 | 2
- C#Cc1cnc(C#C)nc1 + hydrogen ([H][H]) = C#Cc1ncc(C=C)cn1: hydrogenation of the C#C bond to C=C | -174 | -139
- COC(=O)COC(=O)C(O)CO + methane (C) = ethanol (CCO) + COC(=O)COC(=O)CO: exchange of groups with methane | 33 | 19
- COC(=O)COC(=O)C(O)CO = COC(=O)COC(=O)C(=O)CO + hydrogen ([H][H]): loss of hydrogen from the alcohol | 99 | 59
- COC(=O)COC(=O)C(O)CO = COC(=O)COC(=O)C=CO + water (O): loss of water | -1 | -48
- COC(=O)COC(=O)C(O)CO + water (O) = COC(=O)CO + O=C(O)C(O)CO: hydrolysis of the C(=O)-O bond | 8 | -2
- COC(=O)COC(=O)C(O)CO + methane (C) = COC(=O)C(O)CO + methyl acetate (COC(C)=O): exchange of groups with methane | 7 | -9
- COC(=O)COC(=O)C(O)CO + chlorine (ClCl) = COC(=O)COC(=O)C(O)(Cl)CO + hydrogen chloride (Cl): chlorination of a saturated carbon | -124 | -123
- COC(=O)COC(=O)C(O)CO + water (O) = methanol (CO) + O=C(O)COC(=O)C(O)CO: hydrolysis of the C(=O)-O bond | 23 | 15
- COC(=O)COC(=O)C(O)CO + chlorine (ClCl) = O=C(COC(=O)C(O)CO)OCCl + hydrogen chloride (Cl): chlorination of a saturated carbon | -105 | -105
- CCc1ccc(ON=O)o1 + water (O) = CCc1ccc(O)o1 + O=NO: hydrolysis of the nitrite | 8 | 4
- CCc1ccc(ON=O)o1 + chlorine (ClCl) = CC(Cl)c1ccc(ON=O)o1 + hydrogen chloride (Cl): chlorination of a saturated carbon | -121 | -118
- CCc1ccc(ON=O)o1 + chlorine (ClCl) = O=NOc1ccc(CCCl)o1 + hydrogen chloride (Cl): chlorination of a saturated carbon | -118 | -116
- CCc1ccc(ON=O)o1 + methane (C) = ethane (CC) + Cc1ccc(ON=O)o1: exchange of groups with methane | 10 | 6
- CCc1ccc(ON=O)o1 + nitric acid (O[N+](=O)[O-]) = CCc1oc(ON=O)cc1[N+](=O)[O-] + water (O): nitration of the aromatic ring with nitric acid | -119 | -112
- CCc1ccc(ON=O)o1 + chlorine (ClCl) = CCc1oc(ON=O)cc1Cl + hydrogen chloride (Cl): chlorination of the aromatic ring | -112 | -111
- CCc1ccc(ON=O)o1 + chlorine (ClCl) = CCc1cc(Cl)c(ON=O)o1 + hydrogen chloride (Cl): chlorination of the aromatic ring | -109 | -107
- CCc1ccc(ON=O)o1 + nitric acid (O[N+](=O)[O-]) = CCc1cc([N+](=O)[O-])c(ON=O)o1 + water (O): nitration of the aromatic ring with nitric acid | -117 | -111
- NCCC(=O)OCBr + methane (C) = CCCN + O=COCBr: exchange of groups with methane | 58 | 47
- NCCC(=O)OCBr + ammonia (N) = NCCC(=O)OCN + hydrogen bromide (Br): exchange of bromine for amino | -13 | -9
- NCCC(=O)OCBr + chlorine (ClCl) = NCC(Cl)C(=O)OCBr + hydrogen chloride (Cl): chlorination of a saturated carbon | -104 | -102
- NCCC(=O)OCBr + hydrogen chloride (Cl) = NCCC(=O)OCCl + hydrogen bromide (Br): exchange of bromine for chlorine | 6 | 6
- NCCC(=O)OCBr + water (O) = NCCC(=O)O + OCBr: hydrolysis of the C(=O)-O bond | 4 | -3
- NCCC(=O)OCBr + chlorine (ClCl) = NC(Cl)CC(=O)OCBr + hydrogen chloride (Cl): chlorination of a saturated carbon | -139 | -136
- NCCC(=O)OCBr + methane (C) = CCC(=O)OCBr + methylamine (CN): exchange of groups with methane | 31 | 20
- CP(C)(=O)C1CCCCC1 + chlorine (ClCl) = CP(C)(=O)C1(Cl)CCCCC1 + hydrogen chloride (Cl): chlorination of a saturated carbon | -135 | -130
- CP(C)(=O)C1CCCCC1 + chlorine (ClCl) = CP(=O)(CCl)C1CCCCC1 + hydrogen chloride (Cl): chlorination of a saturated carbon | -107 | -104
- NCC1CN1OC(F)(F)F + chlorine (ClCl) = NCC1(Cl)CN1OC(F)(F)F + hydrogen chloride (Cl): chlorination of a saturated carbon | -114 | -110
- NCC1CN1OC(F)(F)F + chlorine (ClCl) = NC(Cl)C1CN1OC(F)(F)F + hydrogen chloride (Cl): chlorination of a saturated carbon | -140 | -136
- NCC1CN1OC(F)(F)F + methane (C) = CC1CN1OC(F)(F)F + methylamine (CN): exchange of groups with methane | 21 | 12
- CC(C)(CN)CF + chlorine (ClCl) = CC(CN)(CF)CCl + hydrogen chloride (Cl): chlorination of a saturated carbon | -120 | -117
- CC(C)(CN)CF + chlorine (ClCl) = CC(C)(CN)C(F)Cl + hydrogen chloride (Cl): chlorination of a saturated carbon | -132 | -129
- CC(C)(CN)CF + methane (C) = CC(C)CF + ethylamine (CCN): exchange of groups with methane | 24 | 13
- CC(C)(CN)CF + methane (C) = ethane (CC) + CC(CN)CF: exchange of groups with methane | 24 | 18